## Heats of reaction (computed, gas phase, 298.15 K, machine-learned potential, ±0.6 kcal/mol)

| reaction | heat of reaction (kcal/mol) |
| --- | --- |
| Cc1ccc(NN)cc1 + O[N+](=O)[O-] ⇌ Cc1ccc(NN)c([N+](=O)[O-])c1 + O | -32.0 |
| Cc1ccc(NN)cc1 + O[N+](=O)[O-] ⇌ Cc1ccc(NN)cc1[N+](=O)[O-] + O | -29.5 |
| Cc1ccc(NN)cc1 + ClCl ⇌ Cc1ccc(NN)c(Cl)c1 + Cl | -30.2 |
| Cc1ccc(NN)cc1 + ClCl ⇌ NNc1ccc(CCl)cc1 + Cl | -28.1 |
| Cc1ccc(NN)cc1 + ClCl ⇌ Cc1ccc(NN)cc1Cl + Cl | -30.6 |
| O=C(OCF)OC[N+](=O)[O-] + 3 [H][H] ⇌ NCOC(=O)OCF + 2 O | -112.3 |
| O=C(OCF)OC[N+](=O)[O-] + O ⇌ O=C(O)OCF + O=[N+]([O-])CO | -1.0 |
| O=C(OCF)OC[N+](=O)[O-] + ClCl ⇌ O=C(OC[N+](=O)[O-])OC(F)Cl + Cl | -27.1 |
| O=C(OCF)OC[N+](=O)[O-] + ClCl ⇌ O=C(OCF)OC(Cl)[N+](=O)[O-] + Cl | -22.1 |
| O=C(OCF)OC[N+](=O)[O-] + O ⇌ O=C(O)OC[N+](=O)[O-] + OCF | -0.4 |